**Isomers (computed, gas phase, 298.15 K)**

C8H15BN4O2 (±1 kJ/mol)

isomer: ΔH relative to the lowest isomer listed (kJ/mol)
COB(O)/C=C(\c1nnn[nH]1)C(C)(C)C: 0
COB(O)/C=C(/c1nnn[nH]1)C(C)(C)C: 23

C7H9NO2 (±0.8 kJ/mol)

C=CCC(=O)/N=C/[C@@H]1CO1: 0
C=CCC(=O)/N=C\[C@@H]1CO1: 8

C7H9NO5 (±1 kJ/mol)

COC(=O)/C=N\C(=O)CCC(=O)O: 0
COC(=O)/C=N/C(=O)CCC(=O)O: 2

C4H6BrF3O (±1.7 kJ/mol)

O[C@@H](CBr)CC(F)(F)F: 0
FC(F)(F)OCCCBr: 8
CC[C@@H](Br)OC(F)(F)F: 10

C12H18N2O (±1 kJ/mol)

CCC/N=C(\Cc1ccc(N)cc1)OC: 0
CCC/N=C(/Cc1ccc(N)cc1)OC: 18

C8H6O2 (±1.9 kJ/mol)

C=CC1=CC(=O)C=CC1=O: 0
C#C[C@@H]1C[C@@H](C#C)C(=O)O1: 199